## Isomers (computed, gas phase, 298.15 K, ±0.2 kcal/mol)

### C5H9BO5

isomer: relative enthalpy (kcal/mol)
COC(=O)/C=C\[C@H](O)B(O)O: 0.0
COC(=O)/C=C/[C@H](O)B(O)O: 4.8

### C13H21NSi

CN(C)/C=C/c1cccc([Si](C)(C)C)c1: 0.0
CN(C)/C=C\c1cccc([Si](C)(C)C)c1: 3.7

### C12H14O2

Cc1ccc(/C=C/C(=O)CCO)cc1: 0.0
Cc1ccc(/C=C\C(=O)CCO)cc1: 4.8